**Computed bond dissociation enthalpy by substituent (gas phase, 298.15 K, ±2 kJ/mol)**

substituent	molecule	product	bond dissociation enthalpy (kJ/mol)
H	CNS(=O)(=O)c1cccc(OC(C)=O)c1	C[NH] + CC(=O)Oc1cccc([S](=O)=O)c1	316
isopropyl	CC(=O)Oc1cccc(S(=O)(=O)NCC(C)C)c1	CC(=O)Oc1cccc([S](=O)=O)c1 + CC(C)C[NH]	317
fluoro	CC(=O)Oc1cccc(S(=O)(=O)NCF)c1	CC(=O)Oc1cccc([S](=O)=O)c1 + [NH]CF	311
methyl	CCNS(=O)(=O)c1cccc(OC(C)=O)c1	CC[NH] + CC(=O)Oc1cccc([S](=O)=O)c1	315
ethynyl	C#CCNS(=O)(=O)c1cccc(OC(C)=O)c1	C#CC[NH] + CC(=O)Oc1cccc([S](=O)=O)c1	318

substituent	molecule	product	bond dissociation enthalpy (kJ/mol)
carboxy	O=C(O)CNC(=O)c1cccc(S)c1	O=C(O)[CH]NC(=O)c1cccc(S)c1 + [H]	350
carbamoyl	NC(=O)CNC(=O)c1cccc(S)c1	NC(=O)[CH]NC(=O)c1cccc(S)c1 + [H]	354
ethyl	CCCNC(=O)c1cccc(S)c1	CC[CH]NC(=O)c1cccc(S)c1 + [H]	389
dimethylamino	CN(C)CNC(=O)c1cccc(S)c1	CN(C)[CH]NC(=O)c1cccc(S)c1 + [H]	386
chloro	O=C(NCCl)c1cccc(S)c1	O=C(N[CH]Cl)c1cccc(S)c1 + [H]	395

substituent	molecule	product	bond dissociation enthalpy (kJ/mol)
H	CN(C)C(=O)CS(C)(=O)=O	[CH3] + C[N]C(=O)CS(C)(=O)=O	375
cyano	CN(CC#N)C(=O)CS(C)(=O)=O	[CH3] + CS(=O)(=O)CC(=O)[N]CC#N	383
hydroxy	CN(CO)C(=O)CS(C)(=O)=O	[CH3] + CS(=O)(=O)CC(=O)[N]CO	395
vinyl	C=CCN(C)C(=O)CS(C)(=O)=O	C=CC[N]C(=O)CS(C)(=O)=O + [CH3]	384
acetamido	CC(=O)NCN(C)C(=O)CS(C)(=O)=O	CC(=O)NC[N]C(=O)CS(C)(=O)=O + [CH3]	391